## Effects of one substituent, calculated (gas phase, 298.15 K, from a machine-learned potential, ±2 kJ/mol)

### Bond dissociation enthalpy

substituent: molecule; product; bond dissociation enthalpy (kJ/mol)
- tert-butyl: CC(CC(C)(C)C)OS(=O)(=O)O; [CH2]C(CC(C)(C)C)OS(=O)(=O)O + [H]; 431.5
- isopropyl: CC(C)CC(C)OS(=O)(=O)O; [CH2]C(CC(C)C)OS(=O)(=O)O + [H]; 431.8
- ethyl: CCCC(C)OS(=O)(=O)O; [CH2]C(CCC)OS(=O)(=O)O + [H]; 431.9
- H: CC(C)OS(=O)(=O)O; [CH2]C(C)OS(=O)(=O)O + [H]; 431.9
- ethynyl: C#CCC(C)OS(=O)(=O)O; C#CCC([CH2])OS(=O)(=O)O + [H]; 433.2
- methoxy: COCC(C)OS(=O)(=O)O; [CH2]C(COC)OS(=O)(=O)O + [H]; 433.3
- nitro: CC(C[N+](=O)[O-])OS(=O)(=O)O; [CH2]C(C[N+](=O)[O-])OS(=O)(=O)O + [H]; 434.5
- chloro: CC(CCl)OS(=O)(=O)O; [CH2]C(CCl)OS(=O)(=O)O + [H]; 434.7

### Imine formation with methylamine with CN

substituent: molecule; product; reaction enthalpy (kJ/mol)
- chloro: CC(=O)CCC(=O)Cl; CN=C(C)CCC(=O)Cl + O; -3.7
- fluoro: CC(=O)CCC(=O)F; CN=C(C)CCC(=O)F + O; -3.5
- hydroxy: CC(=O)CCC(=O)O; CN=C(C)CCC(=O)O + O; -2.3
- amino: CC(=O)CCC(N)=O; CN=C(C)CCC(N)=O + O; -2.2
- methoxy: COC(=O)CCC(C)=O; CN=C(C)CCC(=O)OC + O; 3.3
- dimethylamino: CC(=O)CCC(=O)N(C)C; CN=C(C)CCC(=O)N(C)C + O; 5.2

### Proton affinity

substituent: molecule; product; proton affinity (kJ/mol)
- 4-nitrophenyl: C=CC(CN)Cc1ccc([N+](=O)[O-])cc1; C=CC(C[NH3+])Cc1ccc([N+](=O)[O-])cc1; 920.6
- H: C=CC(C)CN; C=CC(C)C[NH3+]; 931.4
- allyl: C=CCCC(C=C)CN; C=CCCC(C=C)C[NH3+]; 935.6
- methylsulfonyl: C=CC(CN)CS(C)(=O)=O; C=CC(C[NH3+])CS(C)(=O)=O; 967.7
- 2-oxopropyl: C=CC(CN)CCC(C)=O; C=CC(C[NH3+])CCC(C)=O; 975.7
- carbamoyl: C=CC(CN)CC(N)=O; C=CC(C[NH3+])CC(N)=O; 987.3